Electron affinities of radicals (computed, gas phase, 298.15 K, ±1.9 kJ/mol)

radical: anion; electron affinity (kJ/mol)
O=C[CH]C(=O)NCS: O=C[CH-]C(=O)NCS; 300.2
O=CCC(=O)[N]CS: O=CCC(=O)[N-]CS; 336.1
O=CCC(=O)NC[S]: O=CCC(=O)NC[S-]; 260.0
[NH]C1CCN(c2ccccc2)C(=O)C1: [NH-]C1CCN(c2ccccc2)C(=O)C1; 142.4
NC1[CH]C(=O)N(c2ccccc2)CC1: NC1[CH-]C(=O)N(c2ccccc2)CC1; 181.2